Bond strengths, calculated (gas phase, 298.15 K, from a machine-learned potential, ±2 kJ/mol):

NC(=O)c1cccc(S(=O)(=O)c2ncccc2N)c1:

bond: radicals formed, bond dissociation enthalpy (kJ/mol)
- C-S: NC(=O)c1cccc([S](=O)=O)c1 + Nc1[c]nccc1, 326
- C-S: NC(=O)c1c[c]ccc1 + Nc1cccnc1[S](=O)=O, 351
- N-H: [NH]c1cccnc1S(=O)(=O)c1cccc(C(N)=O)c1 + [H], 404
- C-N: [NH2] + Nc1cccnc1S(=O)(=O)c1cccc([C]=O)c1, 416
- C-C: N[C]=O + Nc1cccnc1S(=O)(=O)c1c[c]ccc1, 424
- C-H: NC(=O)c1cccc(S(=O)(=O)c2n[c]ccc2N)c1 + [H], 456
- C-N: NC(=O)c1cccc(S(=O)(=O)c2[c]cccn2)c1 + [NH2], 457
- N-H: [NH]C(=O)c1cccc(S(=O)(=O)c2ncccc2N)c1 + [H], 467
- C-H: NC(=O)c1[c]ccc(S(=O)(=O)c2ncccc2N)c1 + [H], 469
- C-H: NC(=O)c1[c]c(S(=O)(=O)c2ncccc2N)ccc1 + [H], 472
- C-H: NC(=O)c1cccc(S(=O)(=O)c2ncc[c]c2N)c1 + [H], 472
- C-H: NC(=O)c1cccc(S(=O)(=O)c2nc[c]cc2N)c1 + [H], 474
- C-H: NC(=O)c1c[c]cc(S(=O)(=O)c2ncccc2N)c1 + [H], 474
- C-H: NC(=O)c1cc[c]c(S(=O)(=O)c2ncccc2N)c1 + [H], 480

COC(=O)c1cccc(C(=O)OCS)c1:

- C-S: [CH2]OC(=O)c1cccc(C(=O)OC)c1 + [SH], 311
- C-O: COC(=O)c1cccc(C([O])=O)c1 + [CH2]S, 350
- S-H: COC(=O)c1cccc(C(=O)OC[S])c1 + [H], 368
- C-O: [CH3] + [O]C(=O)c1cccc(C(=O)OCS)c1, 369
- C-H: COC(=O)c1cccc(C(=O)O[CH]S)c1 + [H], 404
- C-H: [CH2]OC(=O)c1cccc(C(=O)OCS)c1 + [H], 416
- C-O: COC(=O)c1cccc([C]=O)c1 + [O]CS, 419
- C-O: C[O] + O=[C]c1cccc(C(=O)OCS)c1, 423
- C-C: CO[C]=O + O=C(OCS)c1c[c]ccc1, 451
- C-C: COC(=O)c1c[c]ccc1 + O=[C]OCS, 454
- C-H: COC(=O)c1c[c]cc(C(=O)OCS)c1 + [H], 475
- C-H: COC(=O)c1cc[c]c(C(=O)OCS)c1 + [H], 477
- C-H: COC(=O)c1[c]ccc(C(=O)OCS)c1 + [H], 477
- C-H: COC(=O)c1[c]c(C(=O)OCS)ccc1 + [H], 480

C#Cc1c(Cl)cccc1CO:

- C-O: C#Cc1c([CH2])cccc1Cl + [OH], 338
- C-H: C#Cc1c(Cl)cccc1[CH]O + [H], 343
- C-Cl: C#Cc1[c]cccc1CO + [Cl], 404
- C-C: C#Cc1[c]cccc1Cl + [CH2]O, 422
- O-H: C#Cc1c(Cl)cccc1C[O] + [H], 438
- C-H: C#Cc1c(Cl)c[c]cc1CO + [H], 472
- C-H: C#Cc1c(CO)[c]ccc1Cl + [H], 474
- C-H: C#Cc1c(Cl)[c]ccc1CO + [H], 480
- C-H: [C]#Cc1c(Cl)cccc1CO + [H], 546
- C-C: [C]#C + OCc1[c]c(Cl)ccc1, 589

C=CC=C(C(=C)C)C(=O)CC#N:

- C-C: C=CC=C([C]=O)C(=C)C + [CH2]C#N, 306
- C-C: C=[C]C(=CC=C)C(=O)CC#N + [CH3], 349
- C-C: C=CC=[C]C(=C)C + N#CC[C]=O, 369
- C-H: [CH2]C(=C)C(=CC=C)C(=O)CC#N + [H], 372
- C-H: C=CC=C(C(=C)C)C(=O)[CH]C#N + [H], 375
- C-H: C=[C]C=C(C(=C)C)C(=O)CC#N + [H], 405
- C-H: C=C[C]=C(C(=C)C)C(=O)CC#N + [H], 430
- C-C: C=CC=[C]C(=O)CC#N + C=[C]C, 457
- C-H: [CH]=CC=C(C(=C)C)C(=O)CC#N + [H], 468
- C-H: [CH]=C(C)C(=CC=C)C(=O)CC#N + [H], 469
- C-C: [CH2]C(=O)C(=CC=C)C(=C)C + [C]#N, 470
- C-C: [CH]=C + [CH]=C(C(=C)C)C(=O)CC#N, 491

CC1CCCC(C)C1:

- C-C: [CH3] + CC1C[CH]CCC1, 373
- C-H: C[C]1CCCC(C)C1 + [H], 407
- C-H: CC1C[CH]CC(C)C1 + [H], 414
- C-H: CC1[CH]CCC(C)C1 + [H], 415
- C-H: CC1[CH]C(C)CCC1 + [H], 416
- C-H: [CH2]C1CCCC(C)C1 + [H], 427

CC1CCN(C(F)(F)F)C(=O)C1:

- C-C: [CH3] + O=C1C[CH]CCN1C(F)(F)F, 376
- C-H: CC1[CH]C(=O)N(C(F)(F)F)CC1 + [H], 392
- C-H: CC1C[CH]N(C(F)(F)F)C(=O)C1 + [H], 392
- C-H: C[C]1CCN(C(F)(F)F)C(=O)C1 + [H], 408
- C-N: CC1CC[N]C(=O)C1 + F[C](F)F, 414
- C-H: CC1[CH]CN(C(F)(F)F)C(=O)C1 + [H], 420
- C-H: [CH2]C1CCN(C(F)(F)F)C(=O)C1 + [H], 428
- C-F: CC1CCN([C](F)F)C(=O)C1 + [F], 520